Calculated conformers (isolated molecules, atoms numbered as in the SMILES, hydrogens last, machine-learned potential, ±0.1 kcal/mol)

N[C@@](O)(C[C@H]1CO1)c1ccc(F)cc1:

| conformer | shape | energy above the lowest (kcal/mol) |
| --- | --- | --- |
| 1 | H15-N1-C2-O3 63°; N1-C2-O3-H17 79°; N1-C2-C4-C5 -52°; C2-C4-C5-C6 -125°; N1-C2-C8-C9 139°; hydrogen bond O3-H···O7 1.99 Å | 0.00 |
| 2 | H15-N1-C2-O3 83°; N1-C2-O3-H17 32°; N1-C2-C4-C5 72°; C2-C4-C5-C6 -136°; N1-C2-C8-C9 146°; hydrogen bond N1-H···O7 2.14 Å | 1.04 |
| 3 | H15-N1-C2-O3 67°; N1-C2-O3-H17 -65°; N1-C2-C4-C5 -60°; C2-C4-C5-C6 95°; N1-C2-C8-C9 153° | 2.30 |
| 4 | H15-N1-C2-O3 -53°; N1-C2-O3-H17 -55°; N1-C2-C4-C5 68°; C2-C4-C5-C6 -140°; N1-C2-C8-C9 167°; hydrogen bond N1-H···O7 2.29 Å | 2.46 |

N[C@@](O)(CC=O)Oc1ccccc1:

| conformer | shape | energy above the lowest (kcal/mol) |
| --- | --- | --- |
| 1 | H14-N1-C2-O3 -177°; N1-C2-O3-H16 30°; N1-C2-C4-C5 60°; C2-C4-C5-O6 -18°; N1-C2-O7-C8 45°; hydrogen bond N1-H···O6 2.14 Å | 0.00 |
| 2 | H14-N1-C2-O3 69°; N1-C2-O3-H16 173°; N1-C2-C4-C5 -176°; C2-C4-C5-O6 20°; N1-C2-O7-C8 52°; hydrogen bond O3-H···O6 1.93 Å | 0.20 |
| 3 | H14-N1-C2-O3 -56°; N1-C2-O3-H16 179°; N1-C2-C4-C5 -180°; C2-C4-C5-O6 20°; N1-C2-O7-C8 -81°; hydrogen bond O3-H···O6 2.01 Å | 0.23 |
| 4 | H14-N1-C2-O3 -175°; N1-C2-O3-H16 32°; N1-C2-C4-C5 64°; C2-C4-C5-O6 -25°; N1-C2-O7-C8 -167°; hydrogen bond N1-H···O6 2.17 Å | 0.81 |

N[C@@](O)(CC=O)c1ccccc1:

| conformer | shape | energy above the lowest (kcal/mol) |
| --- | --- | --- |
| 1 | H13-N1-C2-O3 62°; N1-C2-O3-H15 61°; N1-C2-C4-C5 -65°; C2-C4-C5-O6 -7°; N1-C2-C7-C8 -42°; hydrogen bond O3-H···O6 2.11 Å | 0.00 |
| 2 | H13-N1-C2-O3 67°; N1-C2-O3-H15 168°; N1-C2-C4-C5 -175°; C2-C4-C5-O6 19°; N1-C2-C7-C8 -52°; hydrogen bond O3-H···O6 1.96 Å | 1.05 |
| 3 | H13-N1-C2-O3 -61°; N1-C2-O3-H15 -65°; N1-C2-C4-C5 -69°; C2-C4-C5-O6 78°; N1-C2-C7-C8 -28° | 2.82 |
| 4 | H13-N1-C2-O3 -168°; N1-C2-O3-H15 37°; N1-C2-C4-C5 61°; C2-C4-C5-O6 -21°; N1-C2-C7-C8 -32°; hydrogen bond N1-H···O6 2.15 Å | 3.06 |

N[C@@](O)(CC=O)c1ccco1:

| conformer | shape | energy above the lowest (kcal/mol) |
| --- | --- | --- |
| 1 | H12-N1-C2-O3 63°; N1-C2-O3-H14 176°; N1-C2-C4-C5 -177°; C2-C4-C5-O6 14°; N1-C2-C7-C8 98°; hydrogen bond O3-H···O6 2.02 Å | 0.00 |
| 2 | H12-N1-C2-O3 59°; N1-C2-O3-H14 59°; N1-C2-C4-C5 -66°; C2-C4-C5-O6 -5°; N1-C2-C7-C8 116°; hydrogen bond O3-H···O6 2.16 Å | 0.19 |
| 3 | H12-N1-C2-O3 169°; N1-C2-O3-H14 67°; N1-C2-C4-C5 -65°; C2-C4-C5-O6 -26°; N1-C2-C7-C8 125°; hydrogen bond O3-H···O6 1.94 Å | 1.38 |
| 4 | H12-N1-C2-O3 -176°; N1-C2-O3-H14 -56°; N1-C2-C4-C5 60°; C2-C4-C5-O6 -8°; N1-C2-C7-C8 21° | 1.48 |
| 5 | H12-N1-C2-O3 56°; N1-C2-O3-H14 -156°; N1-C2-C4-C5 -61°; C2-C4-C5-O6 20°; N1-C2-C7-C8 -16°; hydrogen bond N1-H···O6 2.14 Å | 1.88 |

N[C@@](O)(CCCO)B(O)O:

| conformer | shape | energy above the lowest (kcal/mol) |
| --- | --- | --- |
| 1 | H11-N1-C2-O3 -69°; N1-C2-O3-H13 -157°; N1-C2-C4-C5 62°; C2-C4-C5-C6 178°; C4-C5-C6-O7 -61°; hydrogen bond O10-H···N1 2.27 Å | 0.00 |
| 2 | H11-N1-C2-O3 60°; N1-C2-O3-H13 76°; N1-C2-C4-C5 50°; C2-C4-C5-C6 66°; C4-C5-C6-O7 52°; hydrogen bond O10-H···O7 1.85 Å | 1.01 |
| 3 | H11-N1-C2-O3 47°; N1-C2-O3-H13 -154°; N1-C2-C4-C5 65°; C2-C4-C5-C6 89°; C4-C5-C6-O7 180°; hydrogen bond O9-H···N1 2.24 Å | 1.44 |
| 4 | H11-N1-C2-O3 79°; N1-C2-O3-H13 35°; N1-C2-C4-C5 -58°; C2-C4-C5-C6 -180°; C4-C5-C6-O7 -179°; hydrogen bond O10-H···O3 2.09 Å | 4.60 |
| 5 | H11-N1-C2-O3 -61°; N1-C2-O3-H13 -71°; N1-C2-C4-C5 179°; C2-C4-C5-C6 178°; C4-C5-C6-O7 66° | 6.56 |